Isomers of C15H23N5O, calculated (isolated molecules, 298.15 K, machine-learned potential, ±1.3 kJ/mol):

| isomer | enthalpy above the lowest of these (kJ/mol) |
| --- | --- |
| N[C@]1(N(C#C[C@@H]2CCNCCO2)c2cc[nH]c2)CCCN1 | 0 |
| N[C@]1(N(C#C[C@H]2CCNCCO2)c2cc[nH]c2)CCCN1 | 9 |